# Calculated conformers of C1CC[C@@H]2CC[C@@H]3CSCCCC[C@H]3[C@@H]2CC1 (gas phase, atoms numbered as in the SMILES, hydrogens last, ±0.4 kJ/mol)

{"conformer": "1", "shape": "differs in other angles", "relative_energy_kj_per_mol": 0.0}
{"conformer": "2", "shape": "C3 on C4 axial; C8 on C7 equatorial; C13 on C14 equatorial; C16 on C15 equatorial", "relative_energy_kj_per_mol": 1.7}
{"conformer": "3", "shape": "differs in other angles", "relative_energy_kj_per_mol": 16.6}
{"conformer": "4", "shape": "differs in other angles", "relative_energy_kj_per_mol": 17.2}
{"conformer": "5", "shape": "differs in other angles", "relative_energy_kj_per_mol": 17.4}